Heats of reaction, computed (gas phase, 298.15 K, ±0.03 eV)

reaction                                           type                                                   reaction enthalpy (eV)
CSCNC(=O)CN + ClCl → CSCNC(=O)C(N)Cl + Cl          chlorination of a saturated carbon                     -1.387
CSCNC(=O)CN + OO → CS(=O)CNC(=O)CN + O             oxidation of the sulfur atom with hydrogen peroxide    -2.291
N#CC(N)C(=O)NCF + ClCl → N#CC(N)C(=O)NC(F)Cl + Cl  chlorination of a saturated carbon                     -1.247
N#CC(N)C(=O)NCF + O → NC(=O)C(N)C(=O)NCF           addition of water to the C≡N bond                      -1.216
N#CCCNC(=O)CN + ClCl → N#CC(Cl)CNC(=O)CN + Cl      chlorination of a saturated carbon                     -1.021
N#CCCNC(=O)CN + C → CCN + N#CCCNC=O                exchange of groups with methane                        0.487
N#CCNC(=O)C(N)N + ClCl → N#CC(Cl)NC(=O)C(N)N + Cl  chlorination of a saturated carbon                     -1.046
N#CCNC(=O)C(N)N + O → N#CCN + NC(N)C(=O)O          hydrolysis of the C(=O)-N bond                         0.276
N#CCNC(=O)C(N)S + O → NC(=O)CNC(=O)C(N)S           addition of water to the C≡N bond                      -0.997
N#CCNC(=O)C(N)S + ClCl → N#CC(Cl)NC(=O)C(N)S + Cl  chlorination of a saturated carbon                     -1.091
NC(Br)C(=O)NCF + ClCl → NC(Br)C(=O)NC(F)Cl + Cl    chlorination of a saturated carbon                     -1.275
NC(Br)C(=O)NCF + C → CC(N)Br + O=CNCF              exchange of groups with methane                        0.203
NC(Br)C(=O)NCO + ClCl → NC(Br)C(=O)NC(O)Cl + Cl    chlorination of a saturated carbon                     -1.263
NC(Br)C(=O)NCO + C → CC(N)Br + O=CNCO              exchange of groups with methane                        0.235
NC(C=O)C(=O)NCS + OO → NC(C(=O)O)C(=O)NCS + O      oxidation of the C(=O)-H group with hydrogen peroxide  -3.861
NC(C=O)C(=O)NCS + O → NC(C(=O)NCS)C(O)O            hydration of the carbonyl group                        -0.451